A distorted molecule, calculated positions (Å) and forces (eV/Å, ±0.009). Atoms in the order of the SMILES, hydrogens last

CN(CC(F)F)C(=O)CCl

Energy above the relaxed shape: 1.258 eV

| atom | x (Å) | y (Å) | z (Å) | Fx (eV/Å) | Fy (eV/Å) | Fz (eV/Å) |
| --- | --- | --- | --- | --- | --- | --- |
| C1 | -0.791 | 1.375 | 0.205 | 1.298 | 2.663 | -0.095 |
| N2 | -0.128 | 0.199 | -0.202 | -1.309 | -4.057 | 0.428 |
| C3 | 1.181 | 0.305 | -0.834 | -0.888 | -6.963 | 1.781 |
| C4 | 2.241 | -0.021 | 0.194 | 1.898 | -0.606 | -2.676 |
| F5 | 2.317 | 0.871 | 1.126 | -0.228 | 1.767 | 1.972 |
| F6 | 3.490 | 0.099 | -0.513 | -1.346 | -0.516 | 0.717 |
| C7 | -0.743 | -1.102 | -0.055 | 3.890 | 0.443 | -1.716 |
| O8 | -0.115 | -2.135 | -0.436 | -1.817 | 2.572 | 1.123 |
| C9 | -2.118 | -1.170 | 0.533 | 0.067 | -3.465 | -5.028 |
| Cl10 | -3.285 | -0.455 | -0.696 | 0.407 | -0.293 | 0.679 |
| H11 | -0.051 | 2.031 | 0.772 | -1.040 | -0.735 | -0.492 |
| H12 | -1.679 | 1.257 | 0.799 | -0.096 | -0.364 | 0.149 |
| H13 | -1.054 | 1.924 | -0.708 | -0.274 | 0.249 | 0.292 |
| H14 | 1.332 | 1.209 | -1.151 | 0.754 | 5.117 | -2.097 |
| H15 | 1.309 | -0.508 | -1.624 | -0.438 | 1.316 | 0.797 |
| H16 | 2.193 | -1.002 | 0.637 | -0.053 | -0.389 | -0.141 |
| H17 | -2.306 | -2.284 | 0.511 | -0.174 | 1.465 | 0.591 |
| H18 | -2.230 | -0.686 | 1.389 | -0.652 | 1.797 | 3.715 |